**Deprotonation enthalpies, calculated (gas phase, 298.15 K, machine-learned potential, ±0.03 eV)**

O=C(CC1CCCOC1)c1cccc2c1NCSC2:

| ion formed | atom | deprotonation enthalpy (eV) |
| --- | --- | --- |
| O=C(CC1CCCOC1)c1cccc2c1[N-]CSC2 | N | 15.113 |
| O=C([CH-]C1CCCOC1)c1cccc2c1NCSC2 | C | 15.175 |

O=C(CC1CCCS1)c1ccccc1:

| ion formed | atom | deprotonation enthalpy (eV) |
| --- | --- | --- |
| O=C([CH-]C1CCCS1)c1ccccc1 | C | 15.371 |

O=C(CC1COCOC1C(=NO)[N+](=O)[O-])c1nnon1:

| ion formed | atom | deprotonation enthalpy (eV) |
| --- | --- | --- |
| O=C(CC1COCOC1C(=N[O-])[N+](=O)[O-])c1nnon1 | O | 14.013 |
| O=C([CH-]C1COCOC1C(=NO)[N+](=O)[O-])c1nnon1 | C | 14.296 |